Effects of one substituent, calculated (isolated molecules, 298.15 K, machine-learned potential, ±2 kJ/mol):

Bond dissociation enthalpy

| substituent | molecule | product | bond dissociation enthalpy (kJ/mol) |
| --- | --- | --- | --- |
| ethynyl | C#CCNC(=O)CC(=O)OO | C#C[CH2] + [NH]C(=O)CC(=O)OO | 356.2 |
| phenyl | O=C(CC(=O)OO)NCc1ccccc1 | [NH]C(=O)CC(=O)OO + [CH2]c1ccccc1 | 362.5 |
| dimethylamino | CN(C)CNC(=O)CC(=O)OO | [CH2]N(C)C + [NH]C(=O)CC(=O)OO | 387.6 |
| amino | NCNC(=O)CC(=O)OO | [CH2]N + [NH]C(=O)CC(=O)OO | 398.8 |
| H | CNC(=O)CC(=O)OO | [CH3] + [NH]C(=O)CC(=O)OO | 408.7 |
| ethyl | CCCNC(=O)CC(=O)OO | [CH2]CC + [NH]C(=O)CC(=O)OO | 415.9 |
| hydroxymethyl | O=C(CC(=O)OO)NCCO | [NH]C(=O)CC(=O)OO + [CH2]CO | 421.8 |

Proton affinity

| substituent | molecule | product | proton affinity (kJ/mol) |
| --- | --- | --- | --- |
| cyano | COc1cccc(C#N)n1 | COc1cccc(C#N)[nH+]1 | 878.2 |
| methylsulfonyl | COc1cccc(S(C)(=O)=O)n1 | COc1cccc(S(C)(=O)=O)[nH+]1 | 902.6 |
| chloro | COc1cccc(Cl)n1 | COc1cccc(Cl)[nH+]1 | 906.6 |
| bromo | COc1cccc(Br)n1 | COc1cccc(Br)[nH+]1 | 909.8 |
| formyl | COc1cccc(C=O)n1 | COc1cccc(C=O)[nH+]1 | 918.1 |
| hydroxy | COc1cccc(O)n1 | COc1cccc(O)[nH+]1 | 919.5 |
| carboxy | COc1cccc(C(=O)O)n1 | COc1cccc(C(=O)O)[nH+]1 | 920.6 |
| carbamoyl | COc1cccc(C(N)=O)n1 | COc1cccc(C(N)=O)[nH+]1 | 925.9 |
| ethynyl | C#Cc1cccc(OC)n1 | C#Cc1cccc(OC)[nH+]1 | 933.5 |
| acetyl | COc1cccc(C(C)=O)n1 | COc1cccc(C(C)=O)[nH+]1 | 934.2 |
| methoxy | COc1cccc(OC)n1 | COc1cccc(OC)[nH+]1 | 939.3 |
| acetoxy | COc1cccc(OC(C)=O)n1 | COc1cccc(OC(C)=O)[nH+]1 | 939.7 |
| methylthio | COc1cccc(SC)n1 | COc1cccc(SC)[nH+]1 | 940.3 |
| vinyl | C=Cc1cccc(OC)n1 | C=Cc1cccc(OC)[nH+]1 | 942.8 |
| amino | COc1cccc(N)n1 | COc1cccc(N)[nH+]1 | 949.3 |
| ethyl | CCc1cccc(OC)n1 | CCc1cccc(OC)[nH+]1 | 952.3 |
| hydroxymethyl | COc1cccc(CO)n1 | COc1cccc(CO)[nH+]1 | 954.1 |
| isopropyl | COc1cccc(C(C)C)n1 | COc1cccc(C(C)C)[nH+]1 | 954.9 |
| tert-butyl | COc1cccc(C(C)(C)C)n1 | COc1cccc(C(C)(C)C)[nH+]1 | 958.2 |
| dimethylamino | COc1cccc(N(C)C)n1 | COc1cccc(N(C)C)[nH+]1 | 972.6 |

| substituent | molecule | product | proton affinity (kJ/mol) |
| --- | --- | --- | --- |
| cyano | N#Cc1nccc(C2CC2)n1 | N#Cc1nc(C2CC2)cc[nH+]1 | 875.1 |
| nitro | O=[N+]([O-])c1nccc(C2CC2)n1 | O=[N+]([O-])c1nc(C2CC2)cc[nH+]1 | 880.9 |
| fluoro | Fc1nccc(C2CC2)n1 | Fc1nc(C2CC2)cc[nH+]1 | 893.0 |
| trifluoromethyl | FC(F)(F)c1nccc(C2CC2)n1 | FC(F)(F)c1nc(C2CC2)cc[nH+]1 | 893.7 |
| chloro | Clc1nccc(C2CC2)n1 | Clc1nc(C2CC2)cc[nH+]1 | 908.4 |
| carboxy | O=C(O)c1nccc(C2CC2)n1 | O=C(O)c1nc(C2CC2)cc[nH+]1 | 912.5 |
| formyl | O=Cc1nccc(C2CC2)n1 | O=Cc1nc(C2CC2)cc[nH+]1 | 925.2 |
| mercapto | Sc1nccc(C2CC2)n1 | Sc1nc(C2CC2)cc[nH+]1 | 925.4 |
| ethynyl | C#Cc1nccc(C2CC2)n1 | C#Cc1nc(C2CC2)cc[nH+]1 | 931.4 |
| hydroxy | Oc1nccc(C2CC2)n1 | Oc1nc(C2CC2)cc[nH+]1 | 932.6 |
| acetoxy | CC(=O)Oc1nccc(C2CC2)n1 | CC(=O)Oc1nc(C2CC2)cc[nH+]1 | 936.0 |
| vinyl | C=Cc1nccc(C2CC2)n1 | C=Cc1nc(C2CC2)cc[nH+]1 | 945.2 |
| acetyl | CC(=O)c1nccc(C2CC2)n1 | CC(=O)c1nc(C2CC2)cc[nH+]1 | 946.0 |
| amino | Nc1nccc(C2CC2)n1 | Nc1nc(C2CC2)cc[nH+]1 | 947.6 |
| carbamoyl | NC(=O)c1nccc(C2CC2)n1 | NC(=O)c1nc(C2CC2)cc[nH+]1 | 949.5 |
| ethyl | CCc1nccc(C2CC2)n1 | CCc1nc(C2CC2)cc[nH+]1 | 949.9 |
| hydroxymethyl | OCc1nccc(C2CC2)n1 | OCc1nc(C2CC2)cc[nH+]1 | 951.8 |
| isopropyl | CC(C)c1nccc(C2CC2)n1 | CC(C)c1nc(C2CC2)cc[nH+]1 | 954.8 |
| benzyl | c1ccc(Cc2nccc(C3CC3)n2)cc1 | c1ccc(Cc2nc(C3CC3)cc[nH+]2)cc1 | 966.9 |
| aminomethyl | NCc1nccc(C2CC2)n1 | NCc1nc(C2CC2)cc[nH+]1 | 977.4 |